Proton affinities (computed, gas phase, 298.15 K, ±2 kJ/mol):

**CC(=O)NC1CCCC(c2ccccc2)C1**

ion formed	atom	proton affinity (kJ/mol)
CC(=[OH+])NC1CCCC(c2ccccc2)C1	O	914.3

**CC(=O)OC1CCCC(C(=O)O)C1**

ion formed	atom	proton affinity (kJ/mol)
CC(=[OH+])OC1CCCC(C(=O)O)C1	O	852.9
CC(=O)[OH+]C1CCCC(C(=O)O)C1	O	786.1

**CC(=O)OC1CCCC(C(C)(C)C)C1**

ion formed	atom	proton affinity (kJ/mol)
CC(=[OH+])OC1CCCC(C(C)(C)C)C1	O	854.6
CC(=O)[OH+]C1CCCC(C(C)(C)C)C1	O	785.0

**CC(=O)OC1CCCC(C(F)(F)F)C1**

ion formed	atom	proton affinity (kJ/mol)
CC(=[OH+])OC1CCCC(C(F)(F)F)C1	O	830.0
CC(=O)[OH+]C1CCCC(C(F)(F)F)C1	O	754.9

**CC(=O)OC1CCCC(C)C1**

ion formed	atom	proton affinity (kJ/mol)
CC(=[OH+])OC1CCCC(C)C1	O	851.5
CC(=O)[OH+]C1CCCC(C)C1	O	779.2

**CC(=O)OC1CCCC(C2CC2)C1**

ion formed	atom	proton affinity (kJ/mol)
CC(=[OH+])OC1CCCC(C2CC2)C1	O	849.0
CC(=O)[OH+]C1CCCC(C2CC2)C1	O	781.6

**CC(=O)OC1CCCC(Cc2ccccc2)C1**

ion formed	atom	proton affinity (kJ/mol)
CC(=[OH+])OC1CCCC(Cc2ccccc2)C1	O	860.1
CC(=O)[OH+]C1CCCC(Cc2ccccc2)C1	O	804.2

**CC(=O)OC1CCCC(Cl)C1**

ion formed	atom	proton affinity (kJ/mol)
CC(=[OH+])OC1CCCC(Cl)C1	O	831.9
CC(=O)[OH+]C1CCCC(Cl)C1	O	775.9

**CC(=O)OC1CCCC(F)C1**

ion formed	atom	proton affinity (kJ/mol)
CC(=[OH+])OC1CCCC(F)C1	O	847.9
CC(=O)[OH+]C1CCCC(F)C1	O	804.7

**CC(=O)OC1CCCC(OO)C1**

ion formed	atom	proton affinity (kJ/mol)
CC(=[OH+])OC1CCCC(OO)C1	O	855.8
CC(=O)OC1CCCC([OH+]O)C1	O	802.7
CC(=O)[OH+]C1CCCC(OO)C1	O	785.4

**CC(=O)OC1CCCC(OS(C)(=O)=O)C1**

ion formed	atom	proton affinity (kJ/mol)
CC(=[OH+])OC1CCCC(OS(C)(=O)=O)C1	O	861.0